Computed isomers (isolated molecules, 298.15 K, ±1.4 kJ/mol)

C14H21FN4O5

isomer: ΔH relative to the lowest isomer listed (kJ/mol)
- CO[C@]12CC[C@H](CO)[C@]1(F)C[C@@H](C(=O)Nc1nnc(N)o1)[C@@H](O)C2: 11
- CO[C@]12CC[C@H](CO)[C@@]1(F)C[C@@H](C(=O)Nc1nnc(N)o1)[C@H](O)C2: 10
- CO[C@]12CC[C@@H](CO)[C@]1(F)C[C@H](C(=O)Nc1nnc(N)o1)[C@H](O)C2: 4
- CO[C@]12CC[C@H](CO)[C@]1(F)C[C@H](C(=O)Nc1nnc(N)o1)[C@H](O)C2: 0

C14H12N4OS2

- C(#Cc1nnns1)CCO/C=N\[C@H]1CSc2ccccc21: 16
- C(#Cc1nnns1)CCO/C=N/[C@H]1CSc2ccccc21: 0

C11H14N5O7P

- C#C[C@H]([C@H](CO)[P@](Oc1nnno1)[C@H](NC(C)=O)C(C)=O)[N+](=O)[O-]: 17
- C#C[C@H]([C@H](CO)[P@](Oc1nnno1)[C@@H](NC(C)=O)C(C)=O)[N+](=O)[O-]: 7
- C#C[C@H]([C@H](CO)[P@@](Oc1nnno1)[C@@H](NC(C)=O)C(C)=O)[N+](=O)[O-]: 3
- C#C[C@H]([C@H](CO)[P@@](Oc1nnno1)[C@H](NC(C)=O)C(C)=O)[N+](=O)[O-]: 0

C16H17NO

- c1ccc(O[C@H]2CC[C@H](c3ccncc3)C2)cc1: 4
- c1ccc(O[C@H]2CC[C@@H](c3ccncc3)C2)cc1: 0